# Effects of one substituent (calculated, isolated molecules, 298.15 K, ±0.5 kcal/mol)

## Bond dissociation enthalpy

substituent	molecule	product	bond dissociation enthalpy (kcal/mol)
H	CC(C)(C)S	[CH2]C(C)(C)S + [H]	100.7
amino	CC(C)(S)CN	[CH2]C(C)(S)CN + [H]	100.7
benzyl	CC(C)(S)CCc1ccccc1	[CH2]C(C)(S)CCc1ccccc1 + [H]	100.8
carbamoyl	CC(C)(S)CC(N)=O	[CH2]C(C)(S)CC(N)=O + [H]	100.8
aminomethyl	CC(C)(S)CCN	[CH2]C(C)(S)CCN + [H]	100.8
tert-butyl	CC(C)(C)CC(C)(C)S	[CH2]C(C)(S)CC(C)(C)C + [H]	100.8
carboxy	CC(C)(S)CC(=O)O	[CH2]C(C)(S)CC(=O)O + [H]	100.8
dimethylamino	CN(C)CC(C)(C)S	[CH2]C(C)(S)CN(C)C + [H]	100.8
methylthio	CSCC(C)(C)S	[CH2]C(C)(S)CSC + [H]	100.9
acetoxy	CC(=O)OCC(C)(C)S	[CH2]C(C)(S)COC(C)=O + [H]	100.9
trifluoromethyl	CC(C)(S)CC(F)(F)F	[CH2]C(C)(S)CC(F)(F)F + [H]	101.0
acetamido	CC(=O)NCC(C)(C)S	[CH2]C(C)(S)CNC(C)=O + [H]	101.0
bromo	CC(C)(S)CBr	[CH2]C(C)(S)CBr + [H]	101.1
vinyl	C=CCC(C)(C)S	[CH2]C(C)(S)CC=C + [H]	101.2
formyl	CC(C)(S)CC=O	[CH2]C(C)(S)CC=O + [H]	101.3
methylsulfonyl	CC(C)(S)CS(C)(=O)=O	[CH2]C(C)(S)CS(C)(=O)=O + [H]	101.4
fluoro	CC(C)(S)CF	[CH2]C(C)(S)CF + [H]	101.4
mercapto	CC(C)(S)CS	[CH2]C(C)(S)CS + [H]	101.7
hydroxymethyl	CC(C)(S)CCO	[CH2]C(C)(S)CCO + [H]	101.7
chloro	CC(C)(S)CCl	[CH2]C(C)(S)CCl + [H]	102.5

## Deprotonation enthalpy

substituent	molecule	product	deprotonation enthalpy (kcal/mol)
nitro	COC(NC(=O)c1ccccc1)[N+](=O)[O-]	CO[C-](NC(=O)c1ccccc1)[N+](=O)[O-]	348.2
formyl	COC(C=O)NC(=O)c1ccccc1	CO[C-](C=O)NC(=O)c1ccccc1	352.8
acetyl	COC(NC(=O)c1ccccc1)C(C)=O	CO[C-](NC(=O)c1ccccc1)C(C)=O	356.7
carboxy	COC(NC(=O)c1ccccc1)C(=O)O	CO[C-](NC(=O)c1ccccc1)C(=O)O	359.9
methylsulfonyl	COC(NC(=O)c1ccccc1)S(C)(=O)=O	CO[C-](NC(=O)c1ccccc1)S(C)(=O)=O	360.7
methoxycarbonyl	COC(=O)C(NC(=O)c1ccccc1)OC	COC(=O)[C-](NC(=O)c1ccccc1)OC	361.3
cyano	COC(C#N)NC(=O)c1ccccc1	CO[C-](C#N)NC(=O)c1ccccc1	361.3
carbamoyl	COC(NC(=O)c1ccccc1)C(N)=O	CO[C-](NC(=O)c1ccccc1)C(N)=O	370.8

## Proton affinity

substituent	molecule	product	proton affinity (kcal/mol)
trifluoromethyl	C=CCC(=O)C(=O)C(F)(F)F	C=CCC(=[OH+])C(=O)C(F)(F)F	180.6
H	C=CCC(=O)C=O	C=CCC(=[OH+])C=O	186.7
methyl	C=CCC(=O)C(C)=O	C=CCC(=[OH+])C(C)=O	191.7
tert-butyl	C=CCC(=O)C(=O)C(C)(C)C	C=CCC(=[OH+])C(=O)C(C)(C)C	194.1
4-chlorophenyl	C=CCC(=O)C(=O)c1ccc(Cl)cc1	C=CCC(=[OH+])C(=O)c1ccc(Cl)cc1	194.2
dimethylphosphino	C=CCC(=O)C(=O)P(C)C	C=CCC(=[OH+])C(=O)P(C)C	195.5
2-hydroxyethyl	C=CCC(=O)C(=O)CCO	C=CCC(=[OH+])C(=O)CCO	202.3